Vibrations, calculated (gas phase, harmonic)

NC(=O)[C@@H]1CC[C@@H]1C=O, C6H9NO2:

Harmonic vibrations (cm^-1): 28, 103, 120, 177, 220, 288, 362, 431, 511, 530, 576, 612, 681, 727, 769, 820, 907, 925, 958, 992, 1034, 1091, 1094, 1138, 1150, 1208, 1234, 1255, 1270, 1283, 1292, 1343, 1414, 1418, 1476, 1503, 1644, 1757, 1763, 2933, 3041, 3075, 3082, 3103, 3137, 3163, 3564, 3689
Zero-point energy: 4.023 eV
Entropy at 298.15 K (vibrations below 60 cm^-1 counted as 60): 385.7 J/(mol K)
Rotational constants (GHz): 1.956, 1.842, 1.128

NC(=O)[C@@H]1CC[C@H]1CF, C6H10FNO:

Harmonic vibrations (cm^-1): 39, 81, 130, 178, 222, 253, 374, 383, 408, 455, 558, 609, 637, 717, 793, 829, 919, 943, 958, 1002, 1028, 1061, 1101, 1126, 1146, 1161, 1224, 1230, 1251, 1261, 1268, 1295, 1308, 1369, 1408, 1438, 1492, 1513, 1519, 1640, 1761, 3053, 3054, 3059, 3072, 3090, 3115, 3128, 3151, 3588, 3725
Zero-point energy: 4.347 eV
Entropy at 298.15 K (vibrations below 60 cm^-1 counted as 60): 393.1 J/(mol K)
Rotational constants (GHz): 2.027, 1.489, 0.907